Distorted molecules, calculated positions (nm) and forces (kJ/mol/nm, ±9). Atoms in the order of the SMILES, hydrogens last

## Cc1ccc(C[C@H](O)C2CC2)cc1

Energy above the relaxed shape: 362.9 kJ/mol

atom x y z Fx Fy Fz
C1 0.0643 0.3554 0.3162 -15 -32 11
C2 0.0508 0.2603 0.2007 -1939 92 243
C3 0.1629 0.2121 0.1337 491 -1345 -1762
C4 0.1501 0.1261 0.0250 -2444 -177 126
C5 -0.0131 0.0731 -0.0333 12273 4422 4217
C6 0.0101 -0.0135 -0.1320 -2080 -3874 -4353
C7 -0.0059 -0.1565 -0.0800 -24 -688 -204
O8 0.1072 -0.1961 -0.0037 -74 118 -88
C9 -0.0216 -0.2546 -0.1920 5 -45 21
C10 -0.1593 -0.2789 -0.2467 11 11 -34
C11 -0.0906 -0.3848 -0.1648 28 -25 -22
C12 -0.0878 0.1336 0.0476 -6367 433 871
C13 -0.0749 0.2196 0.1558 1557 990 1188
H14 0.1589 0.3408 0.3682 2 -7 -8
H15 -0.0164 0.3417 0.3879 4 13 -15
H16 0.0609 0.4589 0.2820 32 10 -17
H17 0.2616 0.2419 0.1667 89 25 -4
H18 0.2388 0.0903 -0.0258 -50 -100 -181
H19 -0.0774 0.0108 -0.1926 -232 -912 -1171
H20 0.0979 -0.0103 -0.1968 56 555 491
H21 -0.0960 -0.1609 -0.0173 11 25 -41
H22 0.1228 -0.1283 0.0627 35 61 57
H23 0.0607 -0.2564 -0.2622 11 -5 -14
H24 -0.1697 -0.2952 -0.3529 6 5 28
H25 -0.2412 -0.2254 -0.2009 1 1 3
H26 -0.1261 -0.4012 -0.0642 -3 -6 11
H27 -0.0547 -0.4729 -0.2156 -9 13 16
H28 -0.1865 0.1034 0.0146 -1393 533 737
H29 -0.1636 0.2556 0.2063 21 -90 -110

Bond to hydrogen, length, relaxed length, force on H away from its neighbour:
C1–H14 0.1089 0.1089 -1
C1–H15 0.1088 0.1088 -14
C1–H16 0.1091 0.1091 14
C3–H17 0.1083 0.1083 87
C4–H18 0.1083 0.1083 77
C6–H19 0.1092 0.1092 633
C6–H20 0.1092 0.1092 -230
C7–H21 0.1099 0.1099 -33
O8–H22 0.0962 0.0962 88
C9–H23 0.1082 0.1082 18
C10–H24 0.1079 0.1079 -29
C10–H25 0.1080 0.1080 1
C11–H26 0.1079 0.1079 12
C11–H27 0.1078 0.1078 -21
C12–H28 0.1084 0.1084 896
C13–H29 0.1082 0.1082 -98

## CC(=O)OCOC(=O)CC=[N+]=[N-]

Energy above the relaxed shape: 124.7 kJ/mol

atom x y z Fx Fy Fz
C1 0.1619 0.1440 0.2837 -1022 834 -504
C2 0.0769 0.1989 0.1616 14917 -13109 1638
O3 -0.0019 0.2691 0.1590 -12781 11348 -790
O4 0.1362 0.1268 0.0511 -1194 1054 -99
C5 0.0708 0.1581 -0.0697 500 -298 140
O6 -0.0471 0.0810 -0.0831 -157 -89 -86
C7 -0.0291 -0.0457 -0.1285 23 71 27
O8 0.0769 -0.0912 -0.1608 -22 -7 -10
C9 -0.1625 -0.1172 -0.1329 -16 -8 7
C10 -0.1539 -0.2582 -0.1802 -8 19 -1
N11 -0.1474 -0.3537 -0.0926 2 -55 35
N12 -0.1456 -0.4370 -0.0148 0 40 -36
H13 0.2683 0.1620 0.2705 -134 117 -191
H14 0.1480 0.0369 0.2965 -153 72 -160
H15 0.1250 0.1973 0.3706 121 -68 255
H16 0.0384 0.2615 -0.0700 -40 33 -101
H17 0.1408 0.1340 -0.1486 -47 64 -119
H18 -0.2284 -0.0588 -0.1973 3 -4 1
H19 -0.2063 -0.1118 -0.0332 5 -6 -7
H20 -0.1319 -0.2865 -0.2816 2 -7 1

Bond to hydrogen, length, relaxed length, force on H away from its neighbour:
C1–H13 0.1087 0.1087 -89
C1–H14 0.1088 0.1088 -70
C1–H15 0.1084 0.1084 130
C5–H16 0.1084 0.1084 44
C5–H17 0.1082 0.1082 42
C9–H18 0.1091 0.1091 -5
C9–H19 0.1090 0.1090 -9
C10–H20 0.1075 0.1075 1